# Bond dissociation enthalpy by substituent, computed (isolated molecules, 298.15 K, ±0.5 kcal/mol)

| substituent | molecule | product | bond dissociation enthalpy (kcal/mol) |
| --- | --- | --- | --- |
| cyclopropyl | COCN(C=O)CC1CC1 | CO[CH]N(C=O)CC1CC1 + [H] | 95.6 |
| 2-furyl | COCN(C=O)Cc1ccco1 | CO[CH]N(C=O)Cc1ccco1 + [H] | 96.3 |
| trimethylsilyl | COCN(C=O)C[Si](C)(C)C | CO[CH]N(C=O)C[Si](C)(C)C + [H] | 94.2 |
| H | COCN(C)C=O | CO[CH]N(C)C=O + [H] | 96.3 |
| methylsulfonyl | COCN(C=O)CS(C)(=O)=O | CO[CH]N(C=O)CS(C)(=O)=O + [H] | 96.8 |
| ethyl | CCCN(C=O)COC | CCCN([CH]OC)C=O + [H] | 94.5 |

| substituent | molecule | product | bond dissociation enthalpy (kcal/mol) |
| --- | --- | --- | --- |
| H | C=CC(OC(C)=O)S(C)(=O)=O | C=[C]C(OC(C)=O)S(C)(=O)=O + [H] | 111.5 |
| carboxy | C=CC(OC(=O)CC(=O)O)S(C)(=O)=O | C=[C]C(OC(=O)CC(=O)O)S(C)(=O)=O + [H] | 110.4 |
| 2-thienyl | C=CC(OC(=O)Cc1cccs1)S(C)(=O)=O | C=[C]C(OC(=O)Cc1cccs1)S(C)(=O)=O + [H] | 111.7 |
| silyl | C=CC(OC(=O)C[SiH3])S(C)(=O)=O | C=[C]C(OC(=O)C[SiH3])S(C)(=O)=O + [H] | 110.3 |
| formyl | C=CC(OC(=O)CC=O)S(C)(=O)=O | C=[C]C(OC(=O)CC=O)S(C)(=O)=O + [H] | 110.8 |
| chloromethyl | C=CC(OC(=O)CCCl)S(C)(=O)=O | C=[C]C(OC(=O)CCCl)S(C)(=O)=O + [H] | 111.3 |

| substituent | molecule | product | bond dissociation enthalpy (kcal/mol) |
| --- | --- | --- | --- |
| H | N#Cc1cccnc1 | N#Cc1c[c]cnc1 + [H] | 113.9 |
| carbamoyl | N#Cc1cccnc1C(N)=O | N#Cc1c[c]cnc1C(N)=O + [H] | 114.4 |
| formyl | N#Cc1cccnc1C=O | N#Cc1c[c]cnc1C=O + [H] | 114.3 |
| cyano | N#Cc1cccnc1C#N | N#Cc1c[c]cnc1C#N + [H] | 114.6 |
| hydroxymethyl | N#Cc1cccnc1CO | N#Cc1c[c]cnc1CO + [H] | 114.7 |
| vinyl | C=Cc1ncccc1C#N | C=Cc1nc[c]cc1C#N + [H] | 114.3 |
| ethynyl | C#Cc1ncccc1C#N | C#Cc1nc[c]cc1C#N + [H] | 114.3 |
| methoxy | COc1ncccc1C#N | COc1nc[c]cc1C#N + [H] | 115.3 |
| isopropyl | CC(C)c1ncccc1C#N | CC(C)c1nc[c]cc1C#N + [H] | 114.1 |
| nitro | N#Cc1cccnc1[N+](=O)[O-] | N#Cc1c[c]cnc1[N+](=O)[O-] + [H] | 115.0 |
| mercapto | N#Cc1cccnc1S | N#Cc1c[c]cnc1S + [H] | 114.8 |
| acetyl | CC(=O)c1ncccc1C#N | CC(=O)c1nc[c]cc1C#N + [H] | 114.2 |